## Calculated heats of reaction (gas phase, 298.15 K, ±0.6 kcal/mol)

{"reaction": "Cc1ccc(CF)cc1 + ClCl (chlorine) → Cc1ccc(CF)cc1Cl + Cl (hydrogen chloride)", "type": "chlorination of the aromatic ring", "delta_h_kcal_per_mol": -30.2, "delta_g_kcal_per_mol": -29.0}
{"reaction": "Cc1ccc(CF)cc1 + ClCl (chlorine) → FCc1ccc(CCl)cc1 + Cl (hydrogen chloride)", "type": "chlorination of a saturated carbon", "delta_h_kcal_per_mol": -27.3, "delta_g_kcal_per_mol": -26.4}
{"reaction": "Cc1ccc(CF)cc1 + O[N+](=O)[O-] (nitric acid) → Cc1ccc(CF)c([N+](=O)[O-])c1 + O (water)", "type": "nitration of the aromatic ring with nitric acid", "delta_h_kcal_per_mol": -29.9, "delta_g_kcal_per_mol": -27.7}
{"reaction": "Cc1ccc(CF)cc1 + C (methane) → CF (fluoromethane) + Cc1ccc(C)cc1", "type": "exchange of groups with methane", "delta_h_kcal_per_mol": 3.9, "delta_g_kcal_per_mol": 2.7}